# Calculated electron affinities of radicals (gas phase, 298.15 K, from a machine-learned potential, ±0.5 kcal/mol)

{"radical": "[NH]Cc1ncc(N)cn1", "anion": "[NH-]Cc1ncc(N)cn1", "electron_affinity_kcal_per_mol": 19.4}
{"radical": "[NH]Cc1ncc(O)cn1", "anion": "[NH-]Cc1ncc(O)cn1", "electron_affinity_kcal_per_mol": 21.8}
{"radical": "[NH]Cc1ncc([N+](=O)[O-])cn1", "anion": "[NH-]Cc1ncc([N+](=O)[O-])cn1", "electron_affinity_kcal_per_mol": 37.7}
{"radical": "[NH]c1cnc(N)nc1", "anion": "[NH-]c1cnc(N)nc1", "electron_affinity_kcal_per_mol": 38.2}
{"radical": "[NH]c1ncc(N)cn1", "anion": "[NH-]c1ncc(N)cn1", "electron_affinity_kcal_per_mol": 46.5}
{"radical": "[NH]c1cnc(S)nc1", "anion": "[NH-]c1cnc(S)nc1", "electron_affinity_kcal_per_mol": 50.4}
{"radical": "[NH]c1cnc(CN)nc1", "anion": "[NH-]c1cnc(CN)nc1", "electron_affinity_kcal_per_mol": 50.6}
{"radical": "[NH]c1cnc(F)nc1", "anion": "[NH-]c1cnc(F)nc1", "electron_affinity_kcal_per_mol": 52.2}
{"radical": "[NH]c1cnc(Br)nc1", "anion": "[NH-]c1cnc(Br)nc1", "electron_affinity_kcal_per_mol": 57.3}
{"radical": "NCc1ncc([O])cn1", "anion": "NCc1ncc([O-])cn1", "electron_affinity_kcal_per_mol": 66.8}